# Reaction enthalpies from bond strengths (computed, isolated molecules, 298.15 K, bond dissociation enthalpies in kcal/mol, from a machine-learned potential, ±0.4 kcal/mol)

NC(O)CCl + BrBr → Br + NC(O)C(Cl)Br; broken H-C in NC(O)CCl 100.1, Br-Br in BrBr 46.0; formed H-Br in Br 87.2, C-Br in NC(O)C(Cl)Br 66.6; ΔH 146.1 - 153.8 = -7.7 kcal/mol